Computed heats of reaction (isolated molecules, 298.15 K, machine-learned potential, ±0.8 kcal/mol)

reaction: type | heat of reaction (kcal/mol) | Gibbs energy of reaction (kcal/mol) | log10 K
CC(C)(C)C1CCC(c2ccncc2)C1 + ClCl (chlorine) = CC(C)(C)C1CCC(c2ccncc2)C1Cl + Cl (hydrogen chloride): chlorination of a saturated carbon | -31.3 | -30.4 | 22.3
CC(C)(C)C1CCCC1 (tert-butylcyclopentane) + ClCl (chlorine) = CC(C)(C)C1CCCC1Cl + Cl (hydrogen chloride): chlorination of a saturated carbon | -32.2 | -31.2 | 22.9